## Reaction enthalpies from bond strengths (calculated, isolated molecules, 298.15 K, bond dissociation enthalpies in kJ/mol, from a machine-learned potential, ±2 kJ/mol)

CSCc1ccc(Cl)cc1 + methane, C -> CCc1ccc(Cl)cc1 + methanethiol, CS: ΔH 10 kJ/mol
  broken: C-S in CSCc1ccc(Cl)cc1 256, C-H in methane, C 438
  formed: C-C in CCc1ccc(Cl)cc1 324, S-H in methanethiol, CS 360